Relaxed molecules, calculated positions (Å). Atoms in no particular order

Positions:
C1 -1.714 -0.617 -0.382
H2 -2.730 0.464 -1.941
H3 0.186 0.199 3.190
H4 -0.739 -1.065 -0.189
C5 0.618 0.800 1.167
H6 -0.820 2.256 1.801
S7 -2.128 0.519 0.954
C8 1.556 0.676 0.150
H9 -2.457 -1.411 -0.325
H10 1.403 1.157 -0.808
C11 -0.650 1.573 0.969
H12 3.447 -0.181 -0.408
H13 -0.948 -2.486 -4.395
N14 2.978 -0.688 1.525
C15 -1.431 -0.935 -2.814
H16 -0.602 2.168 0.057
C17 -1.171 -1.764 -3.650
H18 -1.026 0.852 -1.811
H19 2.303 -1.065 3.431
C20 2.070 -0.564 2.500
C21 0.889 0.152 2.370
C22 2.708 -0.073 0.375
C23 -1.745 0.032 -1.765

SMILES: C#CCCSCc1ccncc1

Positions:
H1 1.750 -0.693 -1.406
H2 -2.320 -2.363 -1.164
O3 -2.638 -0.246 1.124
H4 2.514 2.269 -0.497
C5 -0.195 -1.049 -0.630
C6 2.967 1.535 0.171
H7 -0.490 0.912 1.554
H8 0.745 1.934 2.301
H9 -3.938 -1.678 0.567
H10 0.636 -2.328 0.462
C11 0.429 1.469 1.368
N12 -0.264 -2.124 0.038
H13 0.227 2.247 0.631
H14 3.766 1.016 -0.357
O15 -1.291 -0.563 -1.264
P16 1.737 0.323 0.794
C17 -3.056 -1.054 0.337
H18 -3.200 -0.945 -1.775
C19 -2.477 -1.292 -1.036
H20 0.693 0.728 -1.403
C21 0.991 -0.155 -0.836
H22 3.409 2.056 1.018

SMILES: CP(C)CC(=N)OCC=O

Positions:
N1 1.127 -0.258 -1.201
C2 -0.372 -0.710 0.518
O3 -0.071 2.934 0.955
H4 1.352 -0.153 -2.178
C5 -0.003 0.726 0.315
H6 -1.429 -0.859 0.712
N7 0.816 0.952 -0.639
O8 -1.105 1.437 2.151
H9 0.528 -2.245 -0.787
C10 0.099 -1.249 -0.836
N11 -0.414 1.793 1.198
H12 -0.722 -1.240 -1.558
H13 0.195 -1.128 1.351

SMILES: O=[N+]([O-])C1=NNCC1

Positions:
H1 -0.966 1.245 2.379
C2 -0.566 1.347 1.381
H3 3.184 -0.221 -1.800
H4 0.788 -1.915 -0.910
C5 -1.421 0.762 0.280
H6 3.281 -1.837 -1.080
C7 2.447 -0.210 0.260
H8 -1.438 1.280 -0.669
H9 -0.240 -0.809 1.241
C10 -0.114 0.111 0.684
H11 -3.555 0.465 -1.122
O12 -2.774 -0.491 1.779
H13 3.103 0.600 0.569
H14 2.371 -0.937 1.069
N15 -3.691 0.116 -0.194
C16 1.194 -0.983 -1.305
H17 -0.053 2.270 1.156
C18 1.038 0.153 -0.266
C19 2.722 -0.906 -1.091
H20 -4.518 -0.413 0.014
C21 -2.667 0.070 0.703
H22 1.071 1.123 -0.770
H23 0.801 -0.820 -2.307

SMILES: NC(=O)[C@H]1C[C@@H]1C1CCC1

Positions:
N1 2.711 -0.340 -1.169
H2 1.517 3.534 1.208
N3 -0.306 0.523 -2.482
C4 0.615 3.024 0.881
C5 -1.727 -2.678 0.858
C6 0.507 1.510 1.161
H7 1.494 1.048 1.177
H8 0.607 -2.513 2.162
C9 1.571 -0.148 -1.119
H10 -0.974 -0.747 1.353
H11 1.028 -2.885 0.491
H12 -0.255 3.560 1.255
H13 0.260 1.291 -2.822
H14 -1.772 -3.032 1.888
H15 -0.055 1.189 2.035
H16 -0.406 -1.916 -1.396
H17 1.457 2.558 -1.076
C18 0.116 0.149 -1.127
H19 -2.719 -2.328 0.574
H20 -0.113 3.380 -1.242
H21 -0.164 -0.254 -3.116
C22 -0.157 1.354 -0.228
C23 0.680 -2.094 1.158
H24 1.442 -1.319 1.175
H25 -1.732 -0.831 -1.009
C26 -0.682 -1.577 0.706
H27 -1.476 -3.531 0.224
C28 -0.705 -1.090 -0.741
C29 0.476 2.708 -0.623
H30 -1.242 1.456 -0.153

SMILES: CC(C)C[C@](N)(C#N)C1CCC1

Positions:
C1 -0.855 0.372 -2.448
N2 3.146 -1.015 -1.247
H3 1.164 -2.322 2.984
H4 -2.601 -0.539 2.065
C5 2.382 -0.146 -1.264
H6 -2.810 -0.396 -2.352
F7 -1.391 -2.444 3.312
C8 1.205 1.453 0.219
C9 -2.121 0.026 -3.083
C10 0.517 0.425 1.071
C11 0.611 -1.545 2.479
H12 2.324 -0.591 1.628
C13 0.195 0.646 -1.922
C14 -0.767 -1.506 2.579
H15 0.603 2.359 0.166
H16 2.172 1.718 0.648
C17 -0.873 0.430 1.198
C18 1.247 -0.570 1.721
H19 -2.583 0.906 -3.525
C20 1.444 0.987 -1.240
C21 -1.527 -0.535 1.954
H22 1.930 1.804 -1.776
H23 -1.450 1.195 0.698
H24 -1.963 -0.711 -3.867

SMILES: CC#C[C@H](C#N)Cc1ccc(F)cc1

Positions:
C1 -0.599 -0.345 0.062
H2 -0.214 -3.413 1.778
C3 -0.271 -2.587 1.087
C4 -0.031 -2.594 -0.258
H5 -2.067 1.912 0.493
S6 -0.722 -1.034 1.633
Si7 -0.880 1.456 -0.260
C8 0.611 2.450 0.285
H9 1.950 0.594 -0.382
H10 0.262 -3.476 -0.807
H11 -0.079 -1.105 -1.892
C12 -0.216 -1.313 -0.841
S13 2.126 1.910 -0.557
H14 0.746 2.419 1.366
H15 -1.086 1.632 -1.709
H16 0.473 3.493 0.000

SMILES: SC[SiH2]c1cccs1

Positions:
H1 1.588 0.239 0.250
H2 -0.393 4.251 3.572
H3 -1.472 -2.591 -0.677
C4 0.922 -1.291 -2.703
C5 -0.497 -1.111 1.371
H6 0.178 -0.504 1.982
H7 2.298 -1.051 -4.174
H8 -2.994 0.976 1.050
C9 0.243 3.428 3.250
O10 -1.823 -0.598 1.457
C11 -1.934 0.734 0.993
N12 1.335 -1.308 -4.037
H13 1.111 -2.158 -4.527
C14 -1.160 1.692 1.793
H15 -1.623 0.803 -0.052
H16 1.075 3.842 2.683
H17 -0.680 -2.691 -3.007
H18 -0.562 -2.104 1.811
H19 0.645 2.943 4.138
C20 -0.517 2.476 2.446
C21 1.096 -0.414 -0.459
C22 -0.175 -2.054 -2.291
H23 2.396 0.139 -2.078
C24 -0.617 -1.998 -0.980
C25 1.552 -0.467 -1.772
C26 0.013 -1.180 -0.040

SMILES: CC#CCOCc1ccc(N)cc1